**Computed enthalpies of isomers of C8H10N7O2P (isolated molecules, 298.15 K, machine-learned potential, ±0.012 eV)**

isomer                               enthalpy above the lowest of these (eV)
CC[P@@](C)c1ncnc(/C(O)=N/c2nnon2)n1  0.000
CC[P@@](C)c1ncnc(/C(O)=N\c2nnon2)n1  0.015